Effects of one substituent, computed (gas phase, 298.15 K, from a machine-learned potential, ±0.02 eV)

Bond dissociation enthalpy:

substituent,molecule,product,bond dissociation enthalpy (eV)
chloromethyl,CC(=O)NCC(O)CCl,CC(=O)NC[C](O)CCl + [H],3.924
H,CC(=O)NCCO,CC(=O)NC[CH]O + [H],4.008
amino,CC(=O)NCC(N)O,CC(=O)NC[C](N)O + [H],4.025
propargyl,C#CCC(O)CNC(C)=O,C#CC[C](O)CNC(C)=O + [H],4.057
hydroxymethyl,CC(=O)NCC(O)CO,CC(=O)NC[C](O)CO + [H],4.113

Deprotonation enthalpy:

substituent,molecule,product,deprotonation enthalpy (eV)
trifluoromethyl,CCOC(=O)CC(F)(F)F,CCOC(=O)[CH-]C(F)(F)F,15.248
ethynyl,C#CCC(=O)OCC,C#C[CH-]C(=O)OCC,15.296
methylthio,CCOC(=O)CSC,CCOC(=O)[CH-]SC,15.598
acetoxy,CCOC(=O)COC(C)=O,CCOC(=O)[CH-]OC(C)=O,15.775
hydroxymethyl,CCOC(=O)CCO,CCOC(=O)[CH-]CO,15.827

Proton affinity:

substituent,molecule,product,proton affinity (eV)
H,COC(=S)CBr,C[OH+]C(=S)CBr,7.610
4-nitrophenyl,O=[N+]([O-])c1ccc(COC(=S)CBr)cc1,O=[N+]([O-])c1ccc(C[OH+]C(=S)CBr)cc1,7.630
4-cyanophenyl,N#Cc1ccc(COC(=S)CBr)cc1,N#Cc1ccc(C[OH+]C(=S)CBr)cc1,7.660
methyl,CCOC(=S)CBr,CC[OH+]C(=S)CBr,7.768
hydroxymethyl,OCCOC(=S)CBr,OCC[OH+]C(=S)CBr,7.965